# Heats of reaction, calculated (isolated molecules, 298.15 K, ±2 kJ/mol)

| reaction | ΔH (kJ/mol) |
| --- | --- |
| COC(=O)C1(N)CC1 + methane (C) = CC1(N)CC1 + methyl formate (COC=O) | 45.2 |
| CSC=NO + hydrogen peroxide (OO) = CS(=O)C=NO + water (O) | -187.6 |
| N#CCSC(=O)CF + methane (C) = hydrogen cyanide (C#N) + CCSC(=O)CF | 17.8 |
| C=CC(O)OC=CO + chlorine (ClCl) = C=CC(O)(Cl)OC=CO + hydrogen chloride (Cl) | -134.6 |